Conformers, calculated (isolated molecules, atoms numbered as in the SMILES, hydrogens last, machine-learned potential, ±0.4 kJ/mol):

C[Si](C)(C)[C@@H]1CC[C@](F)(B(O)O)C[C@@H]1Cl:

conformer: shape | relative energy (kJ/mol)
- 1: C1-Si2-C5-C6 41°; C7-C8-B10-O11 161°; C8-B10-O11-H30 -4°; C8-B10-O12-H31 177°; Si2 on C5 equatorial; F9 on C8 equatorial; B10 on C8 axial; Cl15 on C14 axial | 0.00
- 2: C1-Si2-C5-C6 41°; C7-C8-B10-O11 -78°; C8-B10-O11-H30 -12°; C8-B10-O12-H31 6°; Si2 on C5 equatorial; F9 on C8 equatorial; B10 on C8 axial; Cl15 on C14 axial | 4.64
- 3: C1-Si2-C5-C6 164°; C7-C8-B10-O11 2°; C8-B10-O11-H30 178°; C8-B10-O12-H31 -177°; Si2 on C5 equatorial; F9 on C8 equatorial; B10 on C8 axial; Cl15 on C14 axial | 14.77

C[Si](C)(C)[C@H]1CC[C@H](NN)CC1:

- 1: C1-Si2-C5-C6 -63°; C7-C8-N9-N10 166°; C8-N9-N10-H29 87°; Si2 on C5 equatorial; N9 on C8 equatorial | 0.00
- 2: C1-Si2-C5-C6 177°; C7-C8-N9-N10 167°; C8-N9-N10-H29 -87°; Si2 on C5 equatorial; N9 on C8 equatorial | 3.41
- 3: C1-Si2-C5-C6 179°; C7-C8-N9-N10 62°; C8-N9-N10-H29 -31°; Si2 on C5 equatorial; N9 on C8 equatorial | 4.32
- 4: C1-Si2-C5-C6 -60°; C7-C8-N9-N10 60°; C8-N9-N10-H29 153°; Si2 on C5 equatorial; N9 on C8 equatorial | 4.54
- 5: C1-Si2-C5-C6 58°; C7-C8-N9-N10 -67°; C8-N9-N10-H29 -31°; Si2 on C5 equatorial; N9 on C8 equatorial | 7.33